Reaction energies (computed, gas phase, 298.15 K, machine-learned potential, ±0.7 kcal/mol)

reaction: type; ΔH (kcal/mol)
O=CNc1cccnc1 + O[N+](=O)[O-] -> O=CNc1cnccc1[N+](=O)[O-] + O: nitration of the aromatic ring with nitric acid; -26.7
O=CNc1cccnc1 + OO -> O=C(O)Nc1cccnc1 + O: oxidation of the C(=O)-H group with hydrogen peroxide; -83.7
O=CNc1cccnc1 + ClCl -> O=CNc1cccnc1Cl + Cl: chlorination of the aromatic ring; -32.1
O=CNc1cccnc1 + O[N+](=O)[O-] -> O=CNc1ccc([N+](=O)[O-])nc1 + O: nitration of the aromatic ring with nitric acid; -28.6
O=CNc1cccnc1 + O -> Nc1cccnc1 + O=CO: hydrolysis of the C(=O)-N bond; 2.8
O=CNc1cccnc1 + ClCl -> O=CNc1ccc(Cl)nc1 + Cl: chlorination of the aromatic ring; -30.2
CN(C)C1CCCC(C=O)O1 + CN -> CN=CC1CCCC(N(C)C)O1 + O: imine formation with methylamine; -5.5
CN(C)C1CCCC(C=O)O1 + NO -> CN(C)C1CCCC(C=NO)O1 + O: oxime formation; -13.3
CN(C)C1CCCC(C=O)O1 + ClCl -> CN(C)C1CC(Cl)CC(C=O)O1 + Cl: chlorination of a saturated carbon; -30.8
CN(C)C1CCCC(C=O)O1 + CO -> COC(O)C1CCCC(N(C)C)O1: addition of methanol to the carbonyl group; -12.7
CN(C)C1CCCC(C=O)O1 + ClCl -> CN(C)C1(Cl)CCCC(C=O)O1 + Cl: chlorination of a saturated carbon; -36.8
CN(C)C1CCCC(C=O)O1 + C -> C=O + CC1CCCC(N(C)C)O1: exchange of groups with methane; 7.9
CN(C)C1CCCC(C=O)O1 + [H][H] -> CN(C)C1CCCC(CO)O1: hydrogenation of the C=O bond; -20.6
CN(C)C1CCCC(C=O)O1 + C#N -> CN(C)C1CCCC(C(O)C#N)O1: addition of hydrogen cyanide to the carbonyl group; -16.8
C#Cc1ccc(C(C)=O)cc1 + CO -> C#Cc1ccc(C(C)(O)OC)cc1: addition of methanol to the carbonyl group; -7.4
C#Cc1ccc(C(C)=O)cc1 + O -> C#Cc1ccc(C(C)(O)O)cc1: hydration of the carbonyl group; -3.2
C#Cc1ccc(C(C)=O)cc1 + O[N+](=O)[O-] -> C#Cc1ccc(C(C)=O)cc1[N+](=O)[O-] + O: nitration of the aromatic ring with nitric acid; -24.8
C#Cc1ccc(C(C)=O)cc1 + ClCl -> C#Cc1ccc(C(C)=O)cc1Cl + Cl: chlorination of the aromatic ring; -27.9
C#Cc1ccc(C(C)=O)cc1 + [H][H] -> C=Cc1ccc(C(C)=O)cc1: hydrogenation of the C#C bond to C=C; -41.2
C#Cc1ccc(C(C)=O)cc1 + CN -> C#Cc1ccc(C(C)=NC)cc1 + O: imine formation with methylamine; 0.2
C#Cc1ccc(C(C)=O)cc1 + NO -> C#Cc1ccc(C(C)=NO)cc1 + O: oxime formation; -10.1
C#Cc1ccc(C(C)=O)cc1 + [H][H] -> C#Cc1ccc(C(C)O)cc1: hydrogenation of the C=O bond; -12.4